## Enthalpies of isomers, computed (gas phase, 298.15 K, from a machine-learned potential, ±0.3 kcal/mol)

### C6H10O3

isomer: relative enthalpy (kcal/mol)
- CC(C)C(=O)CC(=O)O: 0.0
- COC(=O)C(=O)C(C)C: 16.4
- CC(C)C(=O)C(=O)CO: 23.3
- C=CCOC(=O)[C@H](C)O: 25.0
- C=CC[C@H](O)C(=O)CO: 35.1
- O=C(CO)[C@H](O)C1CC1: 41.3

### C5H6FNS

- FCc1ccc(S)[nH]1: 0.0
- Nc1ccc(CF)s1: 3.7
- NCc1cscc1F: 4.3
- CSc1ccc(F)[nH]1: 7.8
- NCc1ccc(F)s1: 8.1
- N#CCC(=S)CCF: 14.4
- N#CCCC(=S)CF: 14.9
- C=C[C@H](CF)SC#N: 22.2

### C11H12N2O4

- CC(=O)N/C=C(\O)Cc1ccc([N+](=O)[O-])cc1: 0.0
- CC(=O)N/C=C(/O)Cc1ccc([N+](=O)[O-])cc1: 6.6

### C13H15FO2

- C=C[C@H](OC/C=C/CF)Oc1ccccc1: 0.0
- C=C[C@H](OC/C=C\CF)Oc1ccccc1: 1.4